Distorted molecules: calculated positions (Å) and forces (eV/Å, ±0.009); atoms in the order of the SMILES, hydrogens last

CC(=O)C/C=C\C=C\C1CCC1:

Energy above the relaxed shape: 0.36 eV

28
positions, forces
C -1.03 -0.96 3.35 0.42 -0.94 -1.38
C -2.51 -0.75 3.09 1.40 0.29 -0.03
O -3.27 -0.64 4.01 -0.91 -0.02 0.42
C -2.89 -0.58 1.65 -1.15 -1.54 -1.14
C -2.61 0.80 1.19 0.95 1.05 -0.81
C -1.58 1.21 0.38 -1.62 -2.00 1.48
C -0.60 0.35 -0.21 0.87 -0.81 -0.31
C 0.42 0.80 -0.98 -0.10 -0.85 0.30
C 1.46 -0.08 -1.61 -0.26 1.64 0.49
C 2.95 0.34 -1.36 -0.42 -0.16 -1.19
C 3.20 -0.09 -2.83 1.70 -0.67 -0.47
C 1.73 0.07 -3.12 -1.23 0.91 -0.56
H -0.82 -0.91 4.39 0.16 0.20 0.58
H -0.41 -0.26 2.75 -0.40 -0.32 0.45
H -0.76 -1.99 2.98 -0.20 0.86 0.28
H -4.00 -0.79 1.57 1.15 0.16 0.04
H -2.34 -1.34 1.01 -0.60 0.86 0.79
H -3.32 1.55 1.56 0.32 -0.09 -0.10
H -1.49 2.22 0.16 0.05 1.80 -0.37
H -0.64 -0.74 0.00 -0.06 0.69 -0.21
H 0.53 1.86 -1.13 -0.05 0.18 -0.17
H 1.32 -1.10 -1.35 -0.21 -0.99 0.30
H 3.50 -0.18 -0.60 0.23 -0.01 0.48
H 3.03 1.42 -1.30 0.07 -0.11 0.29
H 3.55 -1.16 -2.93 -0.49 0.96 0.27
H 3.88 0.52 -3.44 -0.07 -0.11 0.22
H 1.23 -0.65 -3.78 0.12 0.26 0.07
H 1.47 1.13 -3.44 0.34 -1.24 0.28

CSCCC(N)=O:

Energy above the relaxed shape: 2.88 eV

16
positions, forces
C 1.92 0.78 -0.90 8.42 1.69 0.01
S 0.31 1.01 -1.35 -0.25 -0.04 -2.27
C -0.37 1.11 0.23 5.41 1.65 1.51
C -0.34 -0.10 1.02 -0.36 -2.79 1.99
C -1.38 -1.15 0.65 -4.12 0.24 3.35
N -1.19 -1.69 -0.55 -3.15 -2.93 -2.76
O -2.44 -1.36 1.48 5.21 0.58 -4.35
H 2.83 0.69 -1.73 -3.01 -0.09 0.91
H 2.60 1.67 -0.38 -2.57 -1.14 -0.81
H 2.29 -0.01 -0.25 -1.10 -0.68 0.12
H 0.15 2.01 0.72 -0.53 -1.45 -0.24
H -1.24 1.47 0.02 -5.94 1.76 -0.70
H 0.65 -0.57 1.18 -0.20 0.23 -0.70
H -0.67 0.01 2.01 -0.15 1.06 1.26
H -2.00 -2.31 -0.99 2.28 1.74 1.73
H -0.62 -1.29 -1.29 0.08 0.18 0.96

C=CO[C@H](/C=C\C(=O)O)[Si](C)(C)C:

Energy above the relaxed shape: 0.22 eV

29
positions, forces
C -2.37 2.02 1.40 -0.03 0.00 0.01
C -1.11 2.46 1.33 0.01 0.01 0.00
O -0.03 1.82 0.80 -0.01 0.00 0.01
C -0.27 0.51 0.26 0.02 0.03 0.01
C -0.45 -0.47 1.36 0.01 0.01 -0.01
C -1.10 -1.65 1.33 -0.01 -0.02 0.00
C -1.87 -2.12 0.17 0.02 0.04 -0.01
O -2.00 -1.56 -0.89 -0.01 -0.02 0.02
O -2.47 -3.30 0.43 -0.01 0.00 -0.02
Si 1.29 0.14 -0.79 -0.34 -0.34 -0.35
C 1.36 1.46 -2.10 0.02 0.07 0.03
C 2.76 0.26 0.36 0.03 -0.16 -0.06
C 1.11 -1.56 -1.59 4.26 0.12 3.16
H -2.69 1.06 1.04 0.00 0.01 0.00
H -3.11 2.67 1.84 0.02 -0.01 -0.01
H -0.82 3.43 1.70 0.00 0.01 0.01
H -1.13 0.53 -0.41 0.01 0.00 0.00
H 0.06 -0.20 2.28 0.00 0.00 0.01
H -1.10 -2.28 2.20 0.00 0.00 -0.01
H -2.96 -3.54 -0.37 0.01 0.00 0.01
H 1.39 2.45 -1.66 0.00 0.01 -0.02
H 2.26 1.34 -2.72 0.00 0.00 -0.01
H 0.50 1.40 -2.76 0.01 -0.01 0.02
H 3.69 0.15 -0.19 0.00 0.00 0.01
H 2.73 -0.52 1.12 0.01 0.00 0.01
H 2.78 1.23 0.86 -0.04 0.00 -0.03
H 1.09 -2.32 -0.76 -0.27 0.49 -0.71
H 0.32 -1.64 -2.20 -2.80 -0.38 -2.21
H 2.08 -1.77 -2.11 -0.90 0.15 0.13

CC#CCN(C=O)CCC(=O)O:

Energy above the relaxed shape: 0.71 eV

23
positions, forces
C -4.27 0.43 0.50 2.00 -0.53 0.35
C -2.79 0.04 0.77 -14.79 3.90 -2.72
C -1.74 -0.24 0.96 12.35 -3.22 2.27
C -0.33 -0.59 1.19 -0.03 -0.04 0.00
N 0.59 0.39 0.62 -0.01 0.02 0.05
C 1.21 1.30 1.41 -0.01 -0.02 -0.02
O 1.90 2.21 0.98 0.01 0.01 0.00
C 0.64 0.57 -0.82 0.00 0.00 0.00
C 1.98 0.18 -1.40 0.00 -0.01 -0.02
C 2.27 -1.29 -1.27 0.05 0.02 -0.01
O 1.48 -2.14 -0.93 -0.02 -0.02 0.01
O 3.53 -1.59 -1.62 -0.02 0.02 0.00
H -4.70 0.93 1.37 0.15 -0.05 0.02
H -4.34 1.11 -0.35 0.15 -0.05 0.03
H -4.87 -0.45 0.28 0.16 -0.02 0.03
H -0.13 -0.64 2.26 0.01 0.00 0.00
H -0.11 -1.56 0.76 0.00 0.02 0.02
H 1.05 1.12 2.48 0.00 0.00 -0.01
H 0.45 1.61 -1.05 0.00 0.01 0.00
H -0.16 -0.04 -1.25 0.01 0.00 0.00
H 2.03 0.43 -2.46 0.00 0.01 0.00
H 2.78 0.74 -0.91 0.00 -0.01 0.00
H 3.63 -2.54 -1.53 0.00 -0.01 0.00

CCO/C=C/C(C)C:

Energy above the relaxed shape: 0.94 eV

22
positions, forces
C -1.00 -3.68 0.77 0.03 -0.02 -0.02
C -0.67 -2.22 0.65 -0.01 0.01 0.02
O -0.14 -2.00 -0.65 -0.01 0.03 0.03
C 0.21 -0.72 -0.94 -0.01 -0.09 -0.01
C 0.13 0.36 -0.16 0.16 0.00 -0.42
C 0.57 1.72 -0.63 1.08 -0.25 -3.00
C -0.61 2.70 -0.63 0.12 -0.05 -0.34
C 1.70 2.25 0.23 0.09 -0.04 -0.35
H -0.10 -4.29 0.63 -0.02 0.01 0.00
H -1.40 -3.89 1.76 -0.01 -0.01 0.02
H -1.73 -3.97 0.02 0.00 0.00 0.00
H -1.56 -1.60 0.79 0.01 0.00 -0.01
H 0.08 -1.91 1.39 0.00 -0.01 -0.01
H 0.60 -0.66 -1.95 0.00 0.03 0.03
H -0.26 0.29 0.85 0.01 0.06 0.02
H 1.04 1.59 -1.96 -1.41 0.37 3.96
H -1.01 2.81 0.38 0.05 -0.05 0.04
H -0.29 3.68 -0.97 -0.01 0.00 0.01
H -1.41 2.35 -1.27 0.01 0.00 0.01
H 2.56 1.58 0.22 -0.01 0.01 0.00
H 1.38 2.36 1.27 -0.07 -0.03 0.00
H 2.03 3.23 -0.11 0.00 0.00 0.01

C[S@](=O)[C@@H](O)[C@@H](O)CC1CCC1:

Energy above the relaxed shape: 11.30 eV

28
positions, forces
C 0.60 3.58 -0.82 2.05 -5.21 8.52
S -0.45 1.87 -0.62 -3.55 5.47 1.80
O -1.95 2.64 -0.02 3.77 -2.74 -1.30
C 0.32 1.23 0.92 1.91 0.57 1.66
O 0.79 2.18 1.99 -6.31 -1.52 -1.02
C -0.68 0.14 1.63 4.68 0.86 -3.88
O -1.70 0.75 2.19 -3.25 2.37 0.25
C -0.94 -0.87 0.52 -5.47 -0.71 0.97
C 0.12 -1.67 -0.10 -10.81 -6.82 15.97
C 0.93 -1.39 -0.99 9.97 7.05 -13.25
C 0.78 -2.79 -1.54 9.66 -1.39 -4.82
C -0.50 -3.05 -0.87 0.78 9.25 -4.30
H 0.37 4.16 0.28 0.99 -2.15 -2.82
H 0.32 4.23 -1.45 -2.33 3.60 -5.27
H 1.65 3.15 -0.91 -1.17 1.10 0.13
H 1.23 0.79 0.48 -0.27 -0.25 0.60
H -0.28 2.21 2.37 4.38 0.70 -0.57
H -0.12 -0.14 2.48 1.34 -1.60 0.39
H -2.01 1.34 1.48 -1.07 0.41 0.14
H -1.61 -0.46 -0.43 1.10 -0.48 2.81
H -1.64 -1.62 1.28 1.39 1.47 -2.82
H 0.46 -2.17 0.98 0.59 0.71 -2.75
H 0.43 -0.60 -1.79 0.59 -1.73 1.42
H 1.93 -0.72 -0.84 -1.75 -2.15 -0.03
H 2.00 -3.35 -1.15 -3.99 0.88 -0.39
H 1.17 -2.91 -2.77 -2.04 0.17 3.14
H -0.41 -3.82 -0.34 -1.15 -6.31 3.95
H -1.24 -2.61 -1.61 -0.05 -1.55 1.49

COC(=O)COS(=O)(=O)OC:

Energy above the relaxed shape: 0.39 eV

19
positions, forces
C -0.34 -0.12 -3.31 -0.99 2.22 1.44
O 0.61 0.35 -2.30 -0.54 -0.42 0.20
C 0.10 0.52 -1.06 -3.02 -1.19 -1.22
O -1.08 0.35 -0.75 2.00 0.29 -0.73
C 1.17 0.92 -0.17 0.59 3.19 1.04
O 0.72 1.14 1.17 -0.02 -0.53 0.32
S 0.96 -0.06 2.20 0.91 1.38 -1.10
O 2.23 -0.60 1.98 1.31 -0.52 -0.36
O 0.61 0.47 3.44 -0.77 0.77 1.72
O -0.01 -1.11 1.73 -2.11 -1.42 -0.35
C -1.44 -0.90 2.05 0.12 -1.28 -0.64
H -0.83 -1.01 -2.99 0.10 -0.51 0.03
H -1.11 0.68 -3.40 0.47 -0.74 -0.08
H 0.21 -0.16 -4.21 0.60 -0.41 -0.84
H 1.51 1.95 -0.49 -0.21 -1.27 0.18
H 1.99 0.26 -0.19 1.05 -0.88 -0.08
H -1.98 -1.77 1.63 0.64 0.56 0.27
H -1.56 -0.85 3.11 0.05 0.09 0.45
H -1.77 -0.02 1.55 -0.18 0.67 -0.25

CP(C)[C@H]1C=C1C(=O)O:

Energy above the relaxed shape: 1.97 eV

18
positions, forces
C 0.74 -1.75 -0.99 -2.08 2.01 4.65
P -0.87 -0.81 -0.43 -0.95 -5.45 -1.57
C -1.60 -0.64 -2.14 -2.09 5.19 3.28
C -0.13 0.65 -0.13 0.65 3.78 0.91
C -0.89 1.52 0.84 2.05 1.13 3.07
C 0.29 1.01 1.29 -4.57 0.97 -3.29
C 1.26 0.74 2.26 2.78 -1.14 0.79
O 2.21 -0.02 2.22 -0.58 -0.46 -1.19
O 1.14 1.50 3.31 -0.82 1.75 1.95
H 0.45 -2.63 -1.38 -0.60 -3.10 -0.84
H 1.26 -1.76 -0.01 0.16 -0.48 -1.13
H 1.18 -1.17 -1.70 1.74 1.89 -2.07
H -1.95 -1.51 -2.46 -0.66 -3.50 -1.66
H -0.88 -0.08 -2.66 0.80 0.20 -1.54
H -2.60 0.04 -2.09 2.28 -1.32 0.07
H 0.34 1.21 -0.91 0.69 0.16 -0.75
H -1.68 2.30 1.14 1.23 -1.64 -0.90
H 1.91 1.27 3.84 -0.02 0.02 0.23